**Bond dissociation enthalpies of CP(C)C1COC(=O)C1c1ccncc1, computed (gas phase, 298.15 K, machine-learned potential, ±0.6 kcal/mol)**

bond: radicals formed | bond dissociation enthalpy (kcal/mol)
C-P: methyl radical ([CH3]) + C[P]C1COC(=O)C1c1ccncc1 | 75.0
C-P: C[P]C + O=C1OC[CH]C1c1ccncc1 | 72.7
C-C: CP(C)C1[CH]C(=O)OC1 + [c]1ccncc1 | 96.2
C-H: [CH2]P(C)C1COC(=O)C1c1ccncc1 + hydrogen atom ([H]) | 98.2
C-H: CP(C)[C]1COC(=O)C1c1ccncc1 + hydrogen atom ([H]) | 94.0
C-H: CP(C)C1[CH]OC(=O)C1c1ccncc1 + hydrogen atom ([H]) | 97.4
C-H: CP(C)C1COC(=O)[C]1c1ccncc1 + hydrogen atom ([H]) | 82.5
C-H: CP(C)C1COC(=O)C1c1[c]cncc1 + hydrogen atom ([H]) | 113.0
C-H: CP(C)C1COC(=O)C1c1c[c]ncc1 + hydrogen atom ([H]) | 107.4